Distorted molecules: computed positions (bohr) and forces (hartree/bohr, ±0.00018); atoms in the order of the SMILES, hydrogens last

COC(C[C@H]1CO1)(OC)C(N)=O:

Energy above the relaxed shape: 0.0334 hartree

atom x y z Fx Fy Fz
C1 -2.927 4.378 -1.611 0.0677 -0.0123 -0.0201
O2 -2.746 1.729 -1.230 -0.0442 0.0117 -0.0292
C3 -0.703 0.786 -0.153 0.0468 0.0002 0.0696
C4 -1.279 -1.998 0.516 -0.0315 0.0277 0.0223
C5 0.865 -3.260 1.843 -0.0065 -0.0485 -0.0435
C6 1.048 -6.058 1.639 0.0072 0.0073 -0.0136
O7 2.685 -4.385 0.088 -0.0165 -0.0115 0.0245
O8 1.592 1.088 -1.493 -0.0136 -0.0079 -0.0099
C9 1.508 -0.191 -3.890 -0.0012 0.0108 0.0176
C10 -0.182 2.281 2.498 -0.0873 -0.0376 -0.0027
N11 1.929 3.441 2.754 0.0891 0.0268 -0.0182
O12 -1.914 2.312 4.088 0.0217 -0.0023 -0.0178
H13 -4.397 4.726 -2.835 -0.0388 0.0037 -0.0203
H14 -1.196 5.053 -2.654 -0.0124 -0.0057 0.0113
H15 -3.040 5.396 0.080 -0.0068 0.0121 0.0287
H16 -3.050 -1.942 1.790 0.0290 0.0006 -0.0181
H17 -1.873 -2.871 -1.251 0.0060 -0.0096 0.0028
H18 1.711 -2.568 3.483 0.0089 0.0225 0.0213
H19 -0.444 -7.061 0.509 0.0194 0.0088 0.0150
H20 2.119 -7.115 3.120 -0.0139 0.0088 -0.0168
H21 1.805 -2.184 -3.679 0.0007 -0.0090 0.0017
H22 -0.225 0.246 -4.828 -0.0143 -0.0011 -0.0060
H23 2.971 0.656 -4.925 0.0225 0.0065 -0.0168
H24 3.306 3.261 1.326 -0.0263 0.0024 0.0261
H25 2.397 4.308 4.400 -0.0059 -0.0042 -0.0077

O=C(O)C(=O)/C=C\[C@H](O)CCl:

Energy above the relaxed shape: 0.0665 hartree

atom x y z Fx Fy Fz
O1 -0.602 -6.078 3.860 0.0042 0.0201 0.0160
C2 -0.772 -3.858 4.330 -0.0312 0.0175 -0.0008
O3 -1.689 -2.774 6.497 0.0231 -0.1976 0.0148
C4 -0.523 -1.638 2.351 0.0446 -0.2157 -0.0771
O5 -0.753 0.325 3.068 -0.0248 0.1946 0.0539
C6 0.190 -2.633 -0.273 -0.0037 0.0320 0.0101
C7 0.278 -0.969 -2.263 0.0164 -0.0871 0.0143
C8 -0.237 1.698 -2.376 -0.0725 -0.0118 0.0329
O9 -1.083 2.113 -4.753 -0.0040 -0.0009 -0.0499
C10 1.891 3.123 -1.580 0.0514 0.0282 -0.0197
Cl11 1.271 6.329 -1.876 -0.0056 0.0291 0.0012
H12 -1.821 -1.177 6.345 -0.0087 0.1625 -0.0214
H13 0.689 -4.680 -0.267 -0.0065 0.0229 -0.0092
H14 0.841 -1.849 -4.053 -0.0021 0.0088 0.0032
H15 -1.861 2.174 -1.109 0.0132 -0.0046 0.0027
H16 -1.049 3.866 -5.102 -0.0016 0.0167 -0.0030
H17 2.431 2.752 0.261 0.0047 -0.0075 0.0389
H18 3.551 2.838 -2.735 0.0029 -0.0071 -0.0069